**Enthalpies of isomers (calculated, gas phase, 298.15 K)**

C8H9FO (±0.8 kJ/mol)

isomer: ΔH relative to the lowest isomer listed (kJ/mol)
F/C=C/C=C/C=C\[C@@H]1CO1: 10.8
F/C=C/C=C\C=C\[C@@H]1CO1: 5.4
F\C=C/C=C/C=C\[C@@H]1CO1: 4.6
F/C=C/C=C/C=C/[C@@H]1CO1: 0.0

C11H10N2 (±2 kJ/mol)

C#Cc1ccc2c(CN)c[nH]c2c1: 167.0
C#Cc1c[nH]c2cc(CN)ccc12: 163.5
C#Cc1nc2ccc(CC)cc2[nH]1: 138.1
C#Cc1ccc2nc(CC)[nH]c2c1: 119.0
C=Cc1cc(-c2ccccc2)[nH]n1: 93.5
C=Cc1cc(-c2ccccc2)n[nH]1: 93.5
C=Cc1ccc2nc(C=C)[nH]c2c1: 68.0
C=Cc1ccc2ccc(N)cc2n1: 22.6
c1ccc(Cc2ncccn2)cc1: 22.3
CCc1c[nH]c2cc(C#N)ccc12: 2.7
C=Cc1ccc2ccc(N)nc2c1: 1.0
CCc1ccc2c(C#N)c[nH]c2c1: 0.0

C11H20 (±0.9 kJ/mol)

C=C(C)[C@H]1CC[C@@H](CC)CC1: 7.1
C=C(C)[C@H]1CC[C@H](CC)CC1: 0.0